Vibrations (calculated, gas phase, harmonic)

CC(=O)N[C@@H]1CCc2cnccc2[C@H]1[N+](=O)[O-], C11H13N3O3:

Frequencies (harmonic, cm-1): 29, 34, 51, 69, 84, 90, 141, 169, 202, 237, 265, 295, 304, 358, 415, 422, 430, 460, 491, 512, 539, 588, 620, 640, 698, 720, 741, 771, 818, 827, 865, 899, 927, 939, 956, 976, 1000, 1019, 1026, 1061, 1084, 1090, 1134, 1147, 1186, 1200, 1206, 1243, 1252, 1274, 1287, 1299, 1316, 1332, 1349, 1375, 1383, 1403, 1408, 1430, 1448, 1479, 1488, 1496, 1512, 1528, 1551, 1611, 1613, 1640, 1745, 3025, 3060, 3066, 3082, 3086, 3118, 3123, 3142, 3154, 3155, 3182, 3202, 3661
Zero-point energy: 629.6 kJ/mol
Entropy at 298.15 K (vibrations below 60 cm^-1 counted as 60): 521.3 J/(mol K)
Rotational constants (GHz): 0.857, 0.345, 0.284

CC(=O)N[C@@H]1CCc2cnn([C@@H](C)[C@@H]3C[C@@H]3C(N)(F)F)c2C1, C15H22F2N4O:

Frequencies (harmonic, cm-1): 23, 26, 28, 44, 46, 56, 62, 93, 121, 135, 149, 170, 198, 226, 235, 241, 248, 276, 294, 315, 328, 331, 387, 401, 435, 446, 462, 476, 499, 518, 529, 573, 596, 622, 643, 662, 667, 693, 714, 720, 755, 772, 809, 817, 860, 863, 864, 881, 948, 951, 962, 972, 990, 1011, 1015, 1030, 1046, 1050, 1059, 1060, 1064, 1078, 1103, 1127, 1131, 1135, 1144, 1174, 1182, 1200, 1202, 1234, 1251, 1254, 1257, 1278, 1302, 1322, 1329, 1332, 1363, 1366, 1381, 1387, 1391, 1407, 1409, 1413, 1437, 1462, 1467, 1479, 1480, 1491, 1495, 1495, 1503, 1508, 1522, 1541, 1545, 1614, 1657, 1743, 3026, 3040, 3043, 3044, 3056, 3076, 3088, 3103, 3107, 3120, 3125, 3139, 3140, 3147, 3149, 3170, 3179, 3240, 3242, 3531, 3626, 3631
Zero-point energy: 969.4 kJ/mol
Entropy at 298.15 K (vibrations below 60 cm^-1 counted as 60): 643.7 J/(mol K)
Rotational constants (GHz): 0.497, 0.165, 0.154